## Enthalpies of isomers, calculated (isolated molecules, 298.15 K)

### C7H9ClO4 (±0.2 kcal/mol)

isomer,relative enthalpy (kcal/mol)
O=C(O)C/C=C/C(=O)OCCCl,0.2
O=C(O)C/C=C\C(=O)OCCCl,0.0

### C12H11F3O3 (±0.8 kcal/mol)

isomer,relative enthalpy (kcal/mol)
O=Cc1cc2c(c(OC(F)(F)F)c1)CCOCC2,21.1
O=C(CCO)CC(=O)c1ccc(C(F)(F)F)cc1,12.9
O=C(CO)CCC(=O)c1ccc(C(F)(F)F)cc1,10.3
O=C(CCC(=O)OC(F)(F)F)Cc1ccccc1,0.0

### C13H19NOSi (±0.3 kcal/mol)

isomer,relative enthalpy (kcal/mol)
C=C[C@H](O/C=C/c1ccncc1)[Si](C)(C)C,1.3
C=C[C@H](O/C=C\c1ccncc1)[Si](C)(C)C,0.0

### C4H9N (±0.2 kcal/mol)

isomer,relative enthalpy (kcal/mol)
CCN1CC1,14.5
CC[C@H]1CN1,8.7
NCC1CC1,6.3
NC1CCC1,2.5
C=CCCN,0.0

### C7H11N3O2 (±0.2 kcal/mol)

isomer,relative enthalpy (kcal/mol)
[N-]=[N+]=C[C@H]1CCC[C@H]([N+](=O)[O-])C1,0.0
[N-]=[N+]=C[C@H]1CCC[C@@H]([N+](=O)[O-])C1,0.0

### C14H20O (±0.7 kcal/mol)

isomer,relative enthalpy (kcal/mol)
Cc1ccc([C@H](O)/C=C/C(C)(C)C)cc1,17.0
c1ccc(CCC[C@H]2CCCCO2)cc1,11.3
O[C@H](c1ccccc1)C1CCCCCC1,9.8
CC(=O)c1cccc(CCC(C)(C)C)c1,0.0

### C6H6F2O3 (±0.5 kcal/mol)

isomer,relative enthalpy (kcal/mol)
COC(=O)C(=C=O)CC(F)F,3.8
O=C=C(CC(=O)O)CC(F)F,0.0

### C13H16ClN (±0.7 kcal/mol)

isomer,relative enthalpy (kcal/mol)
CN(C)/C(=C/c1ccc(Cl)cc1)C1CC1,39.2
C=C[C@H](N)C[C@H](C=C)c1ccc(Cl)cc1,27.4
C=C[C@H](Cl)C[C@H](C=C)c1ccc(N)cc1,21.7
CC(C)(C)/C=C/C=N/c1ccc(Cl)cc1,14.7
CC(C)(C)/N=C/C=C/c1ccc(Cl)cc1,13.5
Nc1ccc([C@H]2C=CCC[C@@H]2CCl)cc1,0.0